Computed conformers of CP(C)COC(=O)/C=C/S(C)(=O)=O (gas phase, atoms numbered as in the SMILES, hydrogens last, ±0.004 eV):

conformer	shape	ΔE (eV)
1	C1-P2-C4-O5 51°; P2-C4-O5-C6 -174°; C4-O5-C6-O7 -1°; O5-C6-C8-C9 -174°; C8-C9-S10-C11 119°	0.000
2	C1-P2-C4-O5 -51°; P2-C4-O5-C6 -171°; C4-O5-C6-O7 0°; O5-C6-C8-C9 180°; C8-C9-S10-C11 -116°	0.002
3	C1-P2-C4-O5 51°; P2-C4-O5-C6 101°; C4-O5-C6-O7 1°; O5-C6-C8-C9 1°; C8-C9-S10-C11 -116°	0.012
4	C1-P2-C4-O5 -74°; P2-C4-O5-C6 -177°; C4-O5-C6-O7 1°; O5-C6-C8-C9 177°; C8-C9-S10-C11 -117°	0.050
5	C1-P2-C4-O5 179°; P2-C4-O5-C6 -103°; C4-O5-C6-O7 0°; O5-C6-C8-C9 178°; C8-C9-S10-C11 -117°	0.059